# Reaction enthalpies from bond strengths, computed (isolated molecules, 298.15 K, bond dissociation enthalpies in kcal/mol, ±0.5 kcal/mol)

N#CC1CSCS1 + ClCl → Cl + N#CC1(Cl)CSCS1
Broken: H-C in N#CC1CSCS1 83.0, Cl-Cl in ClCl 57.8
Formed: H-Cl in Cl 103.0, C-Cl in N#CC1(Cl)CSCS1 61.2
ΔH = 140.8 - 164.2 = -23.4 kcal/mol

O=CC(CCO)CC1CCC1 + N → NC(C=O)CC1CCC1 + CCO
Broken: C-C in O=CC(CCO)CC1CCC1 79.8, N-H in N 107.2
Formed: C-N in NC(C=O)CC1CCC1 76.9, C-H in CCO 101.9
ΔH = 187.0 - 178.8 = 8.2 kcal/mol

CC(=O)NC=C=Cc1ccc(C)cc1 + CCl → C + CC(=O)NC=C=Cc1ccc(C)cc1Cl
Broken: H-C in CC(=O)NC=C=Cc1ccc(C)cc1 112.8, C-Cl in CCl 83.6
Formed: H-C in C 104.7, C-Cl in CC(=O)NC=C=Cc1ccc(C)cc1Cl 96.7
ΔH = 196.4 - 201.4 = -5.0 kcal/mol